Bond lengths and angles (calculated, isolated molecules, atoms numbered as in the SMILES, hydrogens last)

**C=C[C@H]1CCCN(C)[C@H]1NC(=O)[C@@H]1COc2[nH]cnc21**

{"bond": "C1=C2", "length_angstrom": 1.332}
{"bond": "C2-C3", "length_angstrom": 1.498}
{"bond": "C3-C4", "length_angstrom": 1.531}
{"bond": "C4-C5", "length_angstrom": 1.523}
{"bond": "C5-C6", "length_angstrom": 1.519}
{"bond": "C6-N7", "length_angstrom": 1.457}
{"bond": "N7-C8", "length_angstrom": 1.453}
{"bond": "N7-C9", "length_angstrom": 1.450}
{"bond": "C9-N10", "length_angstrom": 1.462}
{"bond": "N10-C11", "length_angstrom": 1.353}
{"bond": "C11=O12", "length_angstrom": 1.220}
{"bond": "C11-C13", "length_angstrom": 1.531}
{"bond": "C13-C14", "length_angstrom": 1.558}
{"bond": "C14-O15", "length_angstrom": 1.479}
{"bond": "O15-C16", "length_angstrom": 1.340}
{"bond": "C16:N17", "length_angstrom": 1.359}
{"bond": "N17:C18", "length_angstrom": 1.384}
{"bond": "C18:N19", "length_angstrom": 1.315}
{"bond": "N19:C20", "length_angstrom": 1.379}
{"bond": "C9-C3", "length_angstrom": 1.535}
{"bond": "C20-C13", "length_angstrom": 1.495}
{"bond": "C20:C16", "length_angstrom": 1.346}
{"bond": "C1-H21", "length_angstrom": 1.081}
{"bond": "C1-H22", "length_angstrom": 1.082}
{"bond": "C2-H23", "length_angstrom": 1.086}
{"bond": "C3-H24", "length_angstrom": 1.093}
{"bond": "C4-H25", "length_angstrom": 1.091}
{"bond": "C4-H26", "length_angstrom": 1.096}
{"bond": "C5-H27", "length_angstrom": 1.092}
{"bond": "C5-H28", "length_angstrom": 1.091}
{"bond": "C6-H29", "length_angstrom": 1.090}
{"bond": "C6-H30", "length_angstrom": 1.103}
{"bond": "C8-H31", "length_angstrom": 1.099}
{"bond": "C8-H32", "length_angstrom": 1.089}
{"bond": "C8-H33", "length_angstrom": 1.088}
{"bond": "C9-H34", "length_angstrom": 1.089}
{"bond": "N10-H35", "length_angstrom": 1.010}
{"bond": "C13-H36", "length_angstrom": 1.091}
{"bond": "C14-H37", "length_angstrom": 1.085}
{"bond": "C14-H38", "length_angstrom": 1.086}
{"bond": "N17-H39", "length_angstrom": 1.003}
{"bond": "C18-H40", "length_angstrom": 1.075}

{"angle": "C1-C2-C3", "value_degrees": 124.1}
{"angle": "C2-C3-C4", "value_degrees": 111.6}
{"angle": "C2-C3-C9", "value_degrees": 111.7}
{"angle": "C4-C3-C9", "value_degrees": 110.3}
{"angle": "C3-C4-C5", "value_degrees": 110.5}
{"angle": "C4-C5-C6", "value_degrees": 110.7}
{"angle": "C5-C6-N7", "value_degrees": 110.7}
{"angle": "C6-N7-C8", "value_degrees": 111.1}
{"angle": "C6-N7-C9", "value_degrees": 112.5}
{"angle": "C8-N7-C9", "value_degrees": 111.5}
{"angle": "N7-C9-N10", "value_degrees": 114.0}
{"angle": "N7-C9-C3", "value_degrees": 110.0}
{"angle": "N10-C9-C3", "value_degrees": 109.9}
{"angle": "C9-N10-C11", "value_degrees": 122.6}

**NC(=O)[SiH2]CB(O)O**

{"bond": "N1-C2", "length_angstrom": 1.351}
{"bond": "C2=O3", "length_angstrom": 1.233}
{"bond": "C2-Si4", "length_angstrom": 1.921}
{"bond": "Si4-C5", "length_angstrom": 1.850}
{"bond": "C5-B6", "length_angstrom": 1.583}
{"bond": "B6-O7", "length_angstrom": 1.354}
{"bond": "B6-O8", "length_angstrom": 1.366}
{"bond": "N1-H9", "length_angstrom": 1.007}
{"bond": "N1-H10", "length_angstrom": 1.002}
{"bond": "Si4-H11", "length_angstrom": 1.476}
{"bond": "Si4-H12", "length_angstrom": 1.480}
{"bond": "C5-H13", "length_angstrom": 1.095}
{"bond": "C5-H14", "length_angstrom": 1.091}
{"bond": "O7-H15", "length_angstrom": 0.975}
{"bond": "O8-H16", "length_angstrom": 0.960}

{"angle": "N1-C2-O3", "value_degrees": 120.7}
{"angle": "N1-C2-Si4", "value_degrees": 118.7}
{"angle": "O3-C2-Si4", "value_degrees": 120.6}
{"angle": "C2-Si4-C5", "value_degrees": 107.8}
{"angle": "Si4-C5-B6", "value_degrees": 114.3}
{"angle": "C5-B6-O7", "value_degrees": 123.8}
{"angle": "C5-B6-O8", "value_degrees": 117.4}
{"angle": "O7-B6-O8", "value_degrees": 118.8}

**O=C(Oc1cnncc1/N=C/[C@H]1C[C@H](O)SCO1)c1ccccc1**

{"bond": "O1=C2", "length_angstrom": 1.199}
{"bond": "C2-O3", "length_angstrom": 1.371}
{"bond": "O3-C4", "length_angstrom": 1.376}
{"bond": "C4:C5", "length_angstrom": 1.386}
{"bond": "C5:N6", "length_angstrom": 1.331}
{"bond": "N6:N7", "length_angstrom": 1.331}
{"bond": "N7:C8", "length_angstrom": 1.329}
{"bond": "C8:C9", "length_angstrom": 1.398}
{"bond": "C9-N10", "length_angstrom": 1.397}
{"bond": "N10=C11", "length_angstrom": 1.270}
{"bond": "C11-C12", "length_angstrom": 1.500}
{"bond": "C12-C13", "length_angstrom": 1.521}
{"bond": "C13-C14", "length_angstrom": 1.517}
{"bond": "C14-O15", "length_angstrom": 1.412}
{"bond": "C14-S16", "length_angstrom": 1.818}
{"bond": "S16-C17", "length_angstrom": 1.813}
{"bond": "C17-O18", "length_angstrom": 1.402}
{"bond": "C2-C19", "length_angstrom": 1.480}
{"bond": "C19:C20", "length_angstrom": 1.395}
{"bond": "C20:C21", "length_angstrom": 1.389}
{"bond": "C21:C22", "length_angstrom": 1.391}
{"bond": "C22:C23", "length_angstrom": 1.392}
{"bond": "C23:C24", "length_angstrom": 1.388}
{"bond": "C9:C4", "length_angstrom": 1.381}
{"bond": "O18-C12", "length_angstrom": 1.422}
{"bond": "C24:C19", "length_angstrom": 1.395}
{"bond": "C5-H25", "length_angstrom": 1.081}
{"bond": "C8-H26", "length_angstrom": 1.082}
{"bond": "C11-H27", "length_angstrom": 1.092}
{"bond": "C12-H28", "length_angstrom": 1.099}
{"bond": "C13-H29", "length_angstrom": 1.090}
{"bond": "C13-H30", "length_angstrom": 1.090}
{"bond": "C14-H31", "length_angstrom": 1.092}
{"bond": "O15-H32", "length_angstrom": 0.960}
{"bond": "C17-H33", "length_angstrom": 1.093}
{"bond": "C17-H34", "length_angstrom": 1.086}
{"bond": "C20-H35", "length_angstrom": 1.079}
{"bond": "C21-H36", "length_angstrom": 1.080}
{"bond": "C22-H37", "length_angstrom": 1.081}
{"bond": "C23-H38", "length_angstrom": 1.080}
{"bond": "C24-H39", "length_angstrom": 1.081}

{"angle": "O1-C2-O3", "value_degrees": 122.7}
{"angle": "O1-C2-C19", "value_degrees": 125.4}
{"angle": "O3-C2-C19", "value_degrees": 111.9}
{"angle": "C2-O3-C4", "value_degrees": 116.3}
{"angle": "O3-C4-C5", "value_degrees": 119.9}
{"angle": "O3-C4-C9", "value_degrees": 121.8}
{"angle": "C5-C4-C9", "value_degrees": 118.2}
{"angle": "C4-C5-N6", "value_degrees": 123.4}
{"angle": "C5-N6-N7", "value_degrees": 119.1}
{"angle": "N6-N7-C8", "value_degrees": 119.6}
{"angle": "N7-C8-C9", "value_degrees": 124.3}
{"angle": "C8-C9-N10", "value_degrees": 123.7}
{"angle": "C8-C9-C4", "value_degrees": 115.3}
{"angle": "N10-C9-C4", "value_degrees": 120.8}

**O=C(Oc1cnncc1/N=C\[C@H]1C[C@@H](O)SCO1)c1ccccc1**

{"bond": "O1=C2", "length_angstrom": 1.203}
{"bond": "C2-O3", "length_angstrom": 1.364}
{"bond": "O3-C4", "length_angstrom": 1.379}
{"bond": "C4:C5", "length_angstrom": 1.388}
{"bond": "C5:N6", "length_angstrom": 1.329}
{"bond": "N6:N7", "length_angstrom": 1.333}
{"bond": "N7:C8", "length_angstrom": 1.327}
{"bond": "C8:C9", "length_angstrom": 1.402}
{"bond": "C9-N10", "length_angstrom": 1.397}
{"bond": "N10=C11", "length_angstrom": 1.272}
{"bond": "C11-C12", "length_angstrom": 1.506}
{"bond": "C12-C13", "length_angstrom": 1.525}
{"bond": "C13-C14", "length_angstrom": 1.511}
{"bond": "C14-O15", "length_angstrom": 1.402}
{"bond": "C14-S16", "length_angstrom": 1.829}
{"bond": "S16-C17", "length_angstrom": 1.809}
{"bond": "C17-O18", "length_angstrom": 1.406}
{"bond": "C2-C19", "length_angstrom": 1.479}
{"bond": "C19:C20", "length_angstrom": 1.395}
{"bond": "C20:C21", "length_angstrom": 1.387}
{"bond": "C21:C22", "length_angstrom": 1.392}
{"bond": "C22:C23", "length_angstrom": 1.391}
{"bond": "C23:C24", "length_angstrom": 1.389}
{"bond": "C9:C4", "length_angstrom": 1.379}
{"bond": "O18-C12", "length_angstrom": 1.424}
{"bond": "C24:C19", "length_angstrom": 1.395}
{"bond": "C5-H25", "length_angstrom": 1.081}
{"bond": "C8-H26", "length_angstrom": 1.082}
{"bond": "C11-H27", "length_angstrom": 1.088}
{"bond": "C12-H28", "length_angstrom": 1.096}
{"bond": "C13-H29", "length_angstrom": 1.091}
{"bond": "C13-H30", "length_angstrom": 1.091}
{"bond": "C14-H31", "length_angstrom": 1.095}
{"bond": "O15-H32", "length_angstrom": 0.961}
{"bond": "C17-H33", "length_angstrom": 1.085}
{"bond": "C17-H34", "length_angstrom": 1.094}
{"bond": "C20-H35", "length_angstrom": 1.080}
{"bond": "C21-H36", "length_angstrom": 1.080}
{"bond": "C22-H37", "length_angstrom": 1.081}
{"bond": "C23-H38", "length_angstrom": 1.080}
{"bond": "C24-H39", "length_angstrom": 1.079}

{"angle": "O1-C2-O3", "value_degrees": 122.6}
{"angle": "O1-C2-C19", "value_degrees": 125.4}
{"angle": "O3-C2-C19", "value_degrees": 112.0}
{"angle": "C2-O3-C4", "value_degrees": 116.4}
{"angle": "O3-C4-C5", "value_degrees": 119.3}
{"angle": "O3-C4-C9", "value_degrees": 122.2}
{"angle": "C5-C4-C9", "value_degrees": 118.4}
{"angle": "C4-C5-N6", "value_degrees": 123.5}
{"angle": "C5-N6-N7", "value_degrees": 118.9}
{"angle": "N6-N7-C8", "value_degrees": 119.7}
{"angle": "N7-C8-C9", "value_degrees": 124.4}
{"angle": "C8-C9-N10", "value_degrees": 122.3}
{"angle": "C8-C9-C4", "value_degrees": 115.1}
{"angle": "N10-C9-C4", "value_degrees": 122.3}

**C[C@]1(CN)O[C@H](Cl)O[C@H]1OC1CNC1**

{"bond": "C1-C2", "length_angstrom": 1.512}
{"bond": "C2-C3", "length_angstrom": 1.521}
{"bond": "C3-N4", "length_angstrom": 1.458}
{"bond": "C2-O5", "length_angstrom": 1.452}
{"bond": "O5-C6", "length_angstrom": 1.369}
{"bond": "C6-Cl7", "length_angstrom": 1.843}
{"bond": "C6-O8", "length_angstrom": 1.368}
{"bond": "O8-C9", "length_angstrom": 1.435}
{"bond": "C9-O10", "length_angstrom": 1.372}
{"bond": "O10-C11", "length_angstrom": 1.412}
{"bond": "C11-C12", "length_angstrom": 1.537}
{"bond": "C12-N13", "length_angstrom": 1.484}
{"bond": "N13-C14", "length_angstrom": 1.483}
{"bond": "C9-C2", "length_angstrom": 1.537}
{"bond": "C14-C11", "length_angstrom": 1.527}
{"bond": "C1-H15", "length_angstrom": 1.091}
{"bond": "C1-H16", "length_angstrom": 1.088}
{"bond": "C1-H17", "length_angstrom": 1.085}
{"bond": "C3-H18", "length_angstrom": 1.094}
{"bond": "C3-H19", "length_angstrom": 1.089}
{"bond": "N4-H20", "length_angstrom": 1.010}
{"bond": "N4-H21", "length_angstrom": 1.012}
{"bond": "C6-H22", "length_angstrom": 1.082}
{"bond": "C9-H23", "length_angstrom": 1.096}
{"bond": "C11-H24", "length_angstrom": 1.092}
{"bond": "C12-H25", "length_angstrom": 1.087}
{"bond": "C12-H26", "length_angstrom": 1.093}
{"bond": "N13-H27", "length_angstrom": 1.010}
{"bond": "C14-H28", "length_angstrom": 1.088}
{"bond": "C14-H29", "length_angstrom": 1.093}

{"angle": "C1-C2-C3", "value_degrees": 113.4}
{"angle": "C1-C2-O5", "value_degrees": 109.8}
{"angle": "C1-C2-C9", "value_degrees": 112.0}
{"angle": "C3-C2-O5", "value_degrees": 106.5}
{"angle": "C3-C2-C9", "value_degrees": 112.1}
{"angle": "O5-C2-C9", "value_degrees": 102.4}
{"angle": "C2-C3-N4", "value_degrees": 109.4}
{"angle": "C2-O5-C6", "value_degrees": 108.5}
{"angle": "O5-C6-Cl7", "value_degrees": 109.9}
{"angle": "O5-C6-O8", "value_degrees": 109.0}
{"angle": "Cl7-C6-O8", "value_degrees": 109.8}
{"angle": "C6-O8-C9", "value_degrees": 105.2}
{"angle": "O8-C9-O10", "value_degrees": 110.3}
{"angle": "O8-C9-C2", "value_degrees": 103.5}

**C[C@]1(CN)O[C@H](Cl)O[C@@H]1OC1CNC1**

{"bond": "C1-C2", "length_angstrom": 1.515}
{"bond": "C2-C3", "length_angstrom": 1.520}
{"bond": "C3-N4", "length_angstrom": 1.455}
{"bond": "C2-O5", "length_angstrom": 1.448}
{"bond": "O5-C6", "length_angstrom": 1.366}
{"bond": "C6-Cl7", "length_angstrom": 1.842}
{"bond": "C6-O8", "length_angstrom": 1.370}
{"bond": "O8-C9", "length_angstrom": 1.428}
{"bond": "C9-O10", "length_angstrom": 1.384}
{"bond": "O10-C11", "length_angstrom": 1.409}
{"bond": "C11-C12", "length_angstrom": 1.527}
{"bond": "C12-N13", "length_angstrom": 1.484}
{"bond": "N13-C14", "length_angstrom": 1.486}
{"bond": "C9-C2", "length_angstrom": 1.543}
{"bond": "C14-C11", "length_angstrom": 1.537}
{"bond": "C1-H15", "length_angstrom": 1.085}
{"bond": "C1-H16", "length_angstrom": 1.089}
{"bond": "C1-H17", "length_angstrom": 1.089}
{"bond": "C3-H18", "length_angstrom": 1.095}
{"bond": "C3-H19", "length_angstrom": 1.091}
{"bond": "N4-H20", "length_angstrom": 1.011}
{"bond": "N4-H21", "length_angstrom": 1.010}
{"bond": "C6-H22", "length_angstrom": 1.082}
{"bond": "C9-H23", "length_angstrom": 1.090}
{"bond": "C11-H24", "length_angstrom": 1.092}
{"bond": "C12-H25", "length_angstrom": 1.088}
{"bond": "C12-H26", "length_angstrom": 1.093}
{"bond": "N13-H27", "length_angstrom": 1.010}
{"bond": "C14-H28", "length_angstrom": 1.087}
{"bond": "C14-H29", "length_angstrom": 1.092}

{"angle": "C1-C2-C3", "value_degrees": 111.0}
{"angle": "C1-C2-O5", "value_degrees": 109.8}
{"angle": "C1-C2-C9", "value_degrees": 114.4}
{"angle": "C3-C2-O5", "value_degrees": 106.4}
{"angle": "C3-C2-C9", "value_degrees": 111.8}
{"angle": "O5-C2-C9", "value_degrees": 102.9}
{"angle": "C2-C3-N4", "value_degrees": 110.9}
{"angle": "C2-O5-C6", "value_degrees": 108.3}
{"angle": "O5-C6-Cl7", "value_degrees": 110.8}
{"angle": "O5-C6-O8", "value_degrees": 108.7}
{"angle": "Cl7-C6-O8", "value_degrees": 110.7}
{"angle": "C6-O8-C9", "value_degrees": 107.9}
{"angle": "O8-C9-O10", "value_degrees": 112.2}
{"angle": "O8-C9-C2", "value_degrees": 104.5}